Computed reaction enthalpies from bond strengths (gas phase, 298.15 K, bond dissociation enthalpies in kcal/mol, machine-learned potential, ±0.6 kcal/mol):

NCC(Cl)CF + CCl -> CCN + FCC(Cl)Cl
Broken: C-C in NCC(Cl)CF 82.8, C-Cl in CCl 83.6
Formed: C-C in CCN 82.5, C-Cl in FCC(Cl)Cl 78.7
ΔH = 166.4 - 161.2 = 5.2 kcal/mol

CC(=O)OCC(=O)CC(O)C1CCC1 + C -> COC(C)=O + CC(=O)CC(O)C1CCC1
Broken: O-C in CC(=O)OCC(=O)CC(O)C1CCC1 81.5, C-H in C 104.7
Formed: O-C in COC(C)=O 87.2, C-H in CC(=O)CC(O)C1CCC1 96.4
ΔH = 186.2 - 183.6 = 2.6 kcal/mol

C#CCc1ccc(-c2cccs2)cc1 + Cl -> C#CCc1ccc(Cl)cc1 + c1ccsc1
Broken: C-C in C#CCc1ccc(-c2cccs2)cc1 123.7, Cl-H in Cl 103.0
Formed: C-Cl in C#CCc1ccc(Cl)cc1 97.1, C-H in c1ccsc1 117.9
ΔH = 226.7 - 215.0 = 11.7 kcal/mol

C#Cc1cccc(C=C)c1C + ClCl -> C#Cc1cccc(C=C)c1Cl + CCl
Broken: C-C in C#Cc1cccc(C=C)c1C 103.3, Cl-Cl in ClCl 57.8
Formed: C-Cl in C#Cc1cccc(C=C)c1Cl 95.7, C-Cl in CCl 83.6
ΔH = 161.1 - 179.3 = -18.2 kcal/mol